Electron affinities of radicals (computed, isolated molecules, 298.15 K, ±0.5 kcal/mol):

radical	anion	electron affinity (kcal/mol)
CC(C)(C)C#C[CH]C(=O)O	CC(C)(C)C#C[CH-]C(=O)O	46.6
CC(C)(C)C#CCC([O])=O	CC(C)(C)C#CCC(=O)[O-]	81.7
CC(C)(C)C#CC[O]	CC(C)(C)C#CC[O-]	46.8
CC(C)(C)C#C[CH]S(C)(=O)=O	CC(C)(C)C#C[CH-]S(C)(=O)=O	51.7
[CH2]S(=O)(=O)CC#CC(C)(C)C	[CH2-]S(=O)(=O)CC#CC(C)(C)C	55.0